## Bond dissociation enthalpy by substituent, calculated (gas phase, 298.15 K, from a machine-learned potential, ±0.5 kcal/mol)

substituent	molecule	product	bond dissociation enthalpy (kcal/mol)
trimethylsilyl	C#CCC(C[Si](C)(C)C)N=O	C#CC[CH]C[Si](C)(C)C + [N]=O	38.2
difluoromethyl	C#CCC(CC(F)F)N=O	C#CC[CH]CC(F)F + [N]=O	39.1
H	C#CCC(C)N=O	C#CC[CH]C + [N]=O	40.3
2-thienyl	C#CCC(Cc1cccs1)N=O	C#CC[CH]Cc1cccs1 + [N]=O	40.8
ethyl	C#CCC(CCC)N=O	C#CC[CH]CCC + [N]=O	40.9
cyclobutyl	C#CCC(CC1CCC1)N=O	C#CC[CH]CC1CCC1 + [N]=O	41.2

substituent	molecule	product	bond dissociation enthalpy (kcal/mol)
methylthio	CSc1cocc1O	CSc1[c]occ1O + [H]	117.3
carbamoyl	NC(=O)c1cocc1O	NC(=O)c1[c]occ1O + [H]	118.1
acetyl	CC(=O)c1cocc1O	CC(=O)c1[c]occ1O + [H]	118.6
dimethylamino	CN(C)c1cocc1O	CN(C)c1[c]occ1O + [H]	118.8
aminomethyl	NCc1cocc1O	NCc1[c]occ1O + [H]	118.8
formyl	O=Cc1cocc1O	O=Cc1[c]occ1O + [H]	119.0
amino	Nc1cocc1O	Nc1[c]occ1O + [H]	119.0
hydroxymethyl	OCc1cocc1O	OCc1[c]occ1O + [H]	119.1
tert-butyl	CC(C)(C)c1cocc1O	CC(C)(C)c1[c]occ1O + [H]	119.2
benzyl	Oc1cocc1Cc1ccccc1	Oc1co[c]c1Cc1ccccc1 + [H]	119.2
acetamido	CC(=O)Nc1cocc1O	CC(=O)Nc1[c]occ1O + [H]	119.3
cyclopropyl	Oc1cocc1C1CC1	Oc1co[c]c1C1CC1 + [H]	119.3
phenyl	Oc1cocc1-c1ccccc1	Oc1co[c]c1-c1ccccc1 + [H]	119.5
ethyl	CCc1cocc1O	CCc1[c]occ1O + [H]	119.5
isopropyl	CC(C)c1cocc1O	CC(C)c1[c]occ1O + [H]	119.5
H	Oc1ccoc1	Oc1c[c]oc1 + [H]	119.5
methyl	Cc1cocc1O	Cc1[c]occ1O + [H]	119.5
vinyl	C=Cc1cocc1O	C=Cc1[c]occ1O + [H]	119.6
methoxycarbonyl	COC(=O)c1cocc1O	COC(=O)c1[c]occ1O + [H]	119.9
carboxy	O=C(O)c1cocc1O	O=C(O)c1[c]occ1O + [H]	120.0
mercapto	Oc1cocc1S	Oc1co[c]c1S + [H]	120.1
ethynyl	C#Cc1cocc1O	C#Cc1[c]occ1O + [H]	120.1
methoxy	COc1cocc1O	COc1[c]occ1O + [H]	120.3
trifluoromethyl	Oc1cocc1C(F)(F)F	Oc1co[c]c1C(F)(F)F + [H]	120.3
hydroxy	Oc1cocc1O	Oc1[c]occ1O + [H]	120.3
acetoxy	CC(=O)Oc1cocc1O	CC(=O)Oc1[c]occ1O + [H]	120.5
cyano	N#Cc1cocc1O	N#Cc1[c]occ1O + [H]	120.7
methylsulfonyl	CS(=O)(=O)c1cocc1O	CS(=O)(=O)c1[c]occ1O + [H]	120.7
bromo	Oc1cocc1Br	Oc1co[c]c1Br + [H]	121.0
chloro	Oc1cocc1Cl	Oc1co[c]c1Cl + [H]	121.1
fluoro	Oc1cocc1F	Oc1co[c]c1F + [H]	121.4
nitro	O=[N+]([O-])c1cocc1O	O=[N+]([O-])c1[c]occ1O + [H]	121.7

substituent	molecule	product	bond dissociation enthalpy (kcal/mol)
dimethylamino	CC(=O)Oc1cccc2cc(N(C)C)[nH]c12	CC(=O)Oc1cccc2c1[N]C(N(C)C)=C2 + [H]	82.8
amino	CC(=O)Oc1cccc2cc(N)[nH]c12	CC(=O)Oc1cccc2c1[N]C(N)=C2 + [H]	84.7
methoxy	COc1cc2cccc(OC(C)=O)c2[nH]1	COC1=Cc2cccc(OC(C)=O)c2[N]1 + [H]	84.9
fluoro	CC(=O)Oc1cccc2cc(F)[nH]c12	CC(=O)Oc1cccc2c1[N]C(F)=C2 + [H]	87.9
acetamido	CC(=O)Nc1cc2cccc(OC(C)=O)c2[nH]1	CC(=O)NC1=Cc2cccc(OC(C)=O)c2[N]1 + [H]	88.1
acetoxy	CC(=O)Oc1cc2cccc(OC(C)=O)c2[nH]1	CC(=O)OC1=Cc2cccc(OC(C)=O)c2[N]1 + [H]	89.7
mercapto	CC(=O)Oc1cccc2cc(S)[nH]c12	CC(=O)Oc1cccc2c1[N]C(S)=C2 + [H]	89.9
bromo	CC(=O)Oc1cccc2cc(Br)[nH]c12	CC(=O)Oc1cccc2c1[N]C(Br)=C2 + [H]	90.3
cyclopropyl	CC(=O)Oc1cccc2cc(C3CC3)[nH]c12	CC(=O)Oc1cccc2c1[N]C(C1CC1)=C2 + [H]	90.6
methylthio	CSc1cc2cccc(OC(C)=O)c2[nH]1	CSC1=Cc2cccc(OC(C)=O)c2[N]1 + [H]	91.2
vinyl	C=Cc1cc2cccc(OC(C)=O)c2[nH]1	C=CC1=Cc2cccc(OC(C)=O)c2[N]1 + [H]	91.3
chloro	CC(=O)Oc1cccc2cc(Cl)[nH]c12	CC(=O)Oc1cccc2c1[N]C(Cl)=C2 + [H]	91.4
hydroxymethyl	CC(=O)Oc1cccc2cc(CO)[nH]c12	CC(=O)Oc1cccc2c1[N]C(CO)=C2 + [H]	91.4
carbamoyl	CC(=O)Oc1cccc2cc(C(N)=O)[nH]c12	CC(=O)Oc1cccc2c1[N]C(C(N)=O)=C2 + [H]	92.1
tert-butyl	CC(=O)Oc1cccc2cc(C(C)(C)C)[nH]c12	CC(=O)Oc1cccc2c1[N]C(C(C)(C)C)=C2 + [H]	92.2
methyl	CC(=O)Oc1cccc2cc(C)[nH]c12	CC(=O)Oc1cccc2c1[N]C(C)=C2 + [H]	92.3
isopropyl	CC(=O)Oc1cccc2cc(C(C)C)[nH]c12	CC(=O)Oc1cccc2c1[N]C(C(C)C)=C2 + [H]	92.4
ethyl	CCc1cc2cccc(OC(C)=O)c2[nH]1	CCC1=Cc2cccc(OC(C)=O)c2[N]1 + [H]	92.5
aminomethyl	CC(=O)Oc1cccc2cc(CN)[nH]c12	CC(=O)Oc1cccc2c1[N]C(CN)=C2 + [H]	92.7
H	CC(=O)Oc1cccc2cc[nH]c12	CC(=O)Oc1cccc2c1[N]C=C2 + [H]	93.4
ethynyl	C#Cc1cc2cccc(OC(C)=O)c2[nH]1	C#CC1=Cc2cccc(OC(C)=O)c2[N]1 + [H]	93.5
cyano	CC(=O)Oc1cccc2cc(C#N)[nH]c12	CC(=O)Oc1cccc2c1[N]C(C#N)=C2 + [H]	93.8
methylsulfonyl	CC(=O)Oc1cccc2cc(S(C)(=O)=O)[nH]c12	CC(=O)Oc1cccc2c1[N]C(S(C)(=O)=O)=C2 + [H]	94.2
trifluoromethyl	CC(=O)Oc1cccc2cc(C(F)(F)F)[nH]c12	CC(=O)Oc1cccc2c1[N]C(C(F)(F)F)=C2 + [H]	94.2
nitro	CC(=O)Oc1cccc2cc([N+](=O)[O-])[nH]c12	CC(=O)Oc1cccc2c1[N]C([N+](=O)[O-])=C2 + [H]	94.9
formyl	CC(=O)Oc1cccc2cc(C=O)[nH]c12	CC(=O)Oc1cccc2c1[N]C(C=O)=C2 + [H]	95.6
acetyl	CC(=O)Oc1cccc2cc(C(C)=O)[nH]c12	CC(=O)Oc1cccc2c1[N]C(C(C)=O)=C2 + [H]	95.6
methoxycarbonyl	COC(=O)c1cc2cccc(OC(C)=O)c2[nH]1	COC(=O)C1=Cc2cccc(OC(C)=O)c2[N]1 + [H]	97.4
carboxy	CC(=O)Oc1cccc2cc(C(=O)O)[nH]c12	CC(=O)Oc1cccc2c1[N]C(C(=O)O)=C2 + [H]	97.5